Binding of pairs of molecules (computed, gas phase, best geometry found, against the relaxed molecules far apart, ±0.4 kJ/mol):

pair	energy gained on contact (kJ/mol)	closest contact
CO/C=C/C=O with CSC	25	O···H 2.57 Å